Effects of one substituent, computed (isolated molecules, 298.15 K, ±2 kJ/mol)

Bond dissociation enthalpy:

substituent      molecule                      product                               bond dissociation enthalpy (kJ/mol)
ethyl            CCc1nc2ccccc2[nH]1            CCc1nc2ccc[c]c2[nH]1 + [H]            474
cyclopropyl      c1ccc2[nH]c(C3CC3)nc2c1       [c]1cccc2nc(C3CC3)[nH]c12 + [H]       474
methyl           Cc1nc2ccccc2[nH]1             Cc1nc2ccc[c]c2[nH]1 + [H]             474
amino            Nc1nc2ccccc2[nH]1             Nc1nc2ccc[c]c2[nH]1 + [H]             474
methoxy          COc1nc2ccccc2[nH]1            COc1nc2ccc[c]c2[nH]1 + [H]            475
ethynyl          C#Cc1nc2ccccc2[nH]1           C#Cc1nc2ccc[c]c2[nH]1 + [H]           475
chloro           Clc1nc2ccccc2[nH]1            Clc1nc2ccc[c]c2[nH]1 + [H]            476
fluoro           Fc1nc2ccccc2[nH]1             Fc1nc2ccc[c]c2[nH]1 + [H]             476
methoxycarbonyl  COC(=O)c1nc2ccccc2[nH]1       COC(=O)c1nc2ccc[c]c2[nH]1 + [H]       476
acetyl           CC(=O)c1nc2ccccc2[nH]1        CC(=O)c1nc2ccc[c]c2[nH]1 + [H]        476
methylsulfonyl   CS(=O)(=O)c1nc2ccccc2[nH]1    CS(=O)(=O)c1nc2ccc[c]c2[nH]1 + [H]    477
nitro            O=[N+]([O-])c1nc2ccccc2[nH]1  O=[N+]([O-])c1nc2ccc[c]c2[nH]1 + [H]  478

Proton affinity:

substituent        molecule                 product                      proton affinity (kJ/mol)
trifluoromethyl    Cc1ccc(COCC(F)(F)F)cc1   Cc1ccc(C[OH+]CC(F)(F)F)cc1   800
trifluoromethoxy   Cc1ccc(COCOC(F)(F)F)cc1  Cc1ccc(C[OH+]COC(F)(F)F)cc1  802
H                  COCc1ccc(C)cc1           C[OH+]Cc1ccc(C)cc1           837
dimethylphosphino  Cc1ccc(COCP(C)C)cc1      Cc1ccc(C[OH+]CP(C)C)cc1      856
cyclopropyl        Cc1ccc(COCC2CC2)cc1      Cc1ccc(C[OH+]CC2CC2)cc1      865
benzyl             Cc1ccc(COCCc2ccccc2)cc1  Cc1ccc(C[OH+]CCc2ccccc2)cc1  877

substituent      molecule          product                proton affinity (kJ/mol)
H                CC(N)CCl          CC([NH3+])CCl          907
ethyl            CCCC(N)CCl        CCCC([NH3+])CCl        918
methylthio       CSCC(N)CCl        CSCC([NH3+])CCl        921
carboxy          NC(CCl)CC(=O)O    [NH3+]C(CCl)CC(=O)O    927
cyclopropyl      NC(CCl)CC1CC1     [NH3+]C(CCl)CC1CC1     928
phenyl           NC(CCl)Cc1ccccc1  [NH3+]C(CCl)Cc1ccccc1  929
acetoxy          CC(=O)OCC(N)CCl   CC(=O)OCC([NH3+])CCl   936
methoxycarbonyl  COC(=O)CC(N)CCl   COC(=O)CC([NH3+])CCl   940
hydroxymethyl    NC(CCl)CCO        [NH3+]C(CCl)CCO        944
carbamoyl        NC(=O)CC(N)CCl    NC(=O)CC([NH3+])CCl    953
acetamido        CC(=O)NCC(N)CCl   CC(=O)NCC([NH3+])CCl   962
aminomethyl      NCCC(N)CCl        NCCC([NH3+])CCl        972